## Enthalpies of homolysis, calculated (isolated molecules, 298.15 K, some bonds left out, ±0.5 kcal/mol)

### O=C(O)COc1cccc(Cl)c1

bond: radicals formed | enthalpy of homolysis (kcal/mol)
- C-H: O=C(O)COc1cc[c]c(Cl)c1 + [H] | 115.5
- C-H: O=C(O)COc1[c]c(Cl)ccc1 + [H] | 114.0
- C-H: O=C(O)COc1[c]ccc(Cl)c1 + [H] | 113.1
- C-H: O=C(O)COc1c[c]cc(Cl)c1 + [H] | 113.0
- O-H: [O]C(=O)COc1cccc(Cl)c1 + [H] | 111.0
- C-O: O=[C]COc1cccc(Cl)c1 + [OH] | 108.6
- C-O: [O]CC(=O)O + Clc1c[c]ccc1 | 101.6
- C-Cl: O=C(O)COc1c[c]ccc1 + [Cl] | 96.8
- C-H: O=C(O)[CH]Oc1cccc(Cl)c1 + [H] | 89.5
- C-C: O=[C]O + [CH2]Oc1cccc(Cl)c1 | 87.1
- C-O: [CH2]C(=O)O + [O]c1cccc(Cl)c1 | 60.2

### COC(=O)C1CCCC(C(=O)OC)C1

- C-H: COC(=O)C1[CH]C(C(=O)OC)CCC1 + [H] | 100.5
- C-O: C[O] + COC(=O)C1CCCC([C]=O)C1 | 100.2
- C-H: COC(=O)C1[CH]CCC(C(=O)OC)C1 + [H] | 99.6
- C-H: [CH2]OC(=O)C1CCCC(C(=O)OC)C1 + [H] | 99.3
- C-H: COC(=O)C1C[CH]CC(C(=O)OC)C1 + [H] | 99.2
- C-C: CO[C]=O + COC(=O)C1C[CH]CCC1 | 92.6
- C-H: COC(=O)[C]1CCCC(C(=O)OC)C1 + [H] | 91.0
- C-O: [CH3] + COC(=O)C1CCCC(C([O])=O)C1 | 87.0

### COC(=O)C(N)C(=O)OCO

- O-H: COC(=O)C(N)C(=O)OC[O] + [H] | 107.5
- N-H: COC(=O)C([NH])C(=O)OCO + [H] | 102.9
- C-O: [CH2]OC(=O)C(N)C(=O)OC + [OH] | 100.8
- C-H: [CH2]OC(=O)C(N)C(=O)OCO + [H] | 99.9
- C-O: C[O] + NC([C]=O)C(=O)OCO | 99.9
- C-H: COC(=O)C(N)C(=O)O[CH]O + [H] | 98.4
- C-O: COC(=O)C(N)[C]=O + [O]CO | 98.0
- C-N: COC(=O)[CH]C(=O)OCO + [NH2] | 82.1
- C-H: COC(=O)[C](N)C(=O)OCO + [H] | 73.7
- C-C: COC(=O)[CH]N + O=[C]OCO | 71.9
- C-C: CO[C]=O + N[CH]C(=O)OCO | 70.2

### Cc1ccc(C(C)CO)cc1

- C-H: Cc1[c]cc(C(C)CO)cc1 + [H] | 112.5
- C-H: Cc1c[c]c(C(C)CO)cc1 + [H] | 111.9
- O-H: Cc1ccc(C(C)C[O])cc1 + [H] | 105.7
- C-C: [CH3] + CC(CO)c1cc[c]cc1 | 103.5
- C-C: Cc1cc[c]cc1 + C[CH]CO | 102.7
- C-H: [CH2]C(CO)c1ccc(C)cc1 + [H] | 101.4
- C-O: [CH2]C(C)c1ccc(C)cc1 + [OH] | 95.6
- C-H: Cc1ccc(C(C)[CH]O)cc1 + [H] | 94.9
- C-H: [CH2]c1ccc(C(C)CO)cc1 + [H] | 89.5
- C-H: C[C](CO)c1ccc(C)cc1 + [H] | 88.8
- C-C: Cc1ccc([CH]CO)cc1 + [CH3] | 78.8
- C-C: C[CH]c1ccc(C)cc1 + [CH2]O | 74.6

### [N-]=[N+]=CC(=O)CC(=O)O

- O-H: [N-]=[N+]=CC(=O)CC([O])=O + [H] | 110.4
- C-O: [N-]=[N+]=CC(=O)C[C]=O + [OH] | 109.5
- C-H: [N-]=[N+]=[C]C(=O)CC(=O)O + [H] | 105.3
- C-H: [N-]=[N+]=CC(=O)[CH]C(=O)O + [H] | 92.0
- C-C: [CH]=[N+]=[N-] + O=[C]CC(=O)O | 90.3
- C-C: [CH2]C(=O)C=[N+]=[N-] + O=[C]O | 85.9
- C-C: [N-]=[N+]=C[C]=O + [CH2]C(=O)O | 78.0

### CS(=O)(=O)COc1cccc(F)c1

- C-F: CS(=O)(=O)COc1c[c]ccc1 + [F] | 126.4
- C-H: CS(=O)(=O)COc1[c]c(F)ccc1 + [H] | 116.6
- C-H: CS(=O)(=O)COc1cc[c]c(F)c1 + [H] | 116.2
- C-H: CS(=O)(=O)COc1[c]ccc(F)c1 + [H] | 113.9
- C-H: CS(=O)(=O)COc1c[c]cc(F)c1 + [H] | 113.2
- C-H: [CH2]S(=O)(=O)COc1cccc(F)c1 + [H] | 104.9
- C-O: CS(=O)(=O)C[O] + Fc1c[c]ccc1 | 101.9
- C-H: CS(=O)(=O)[CH]Oc1cccc(F)c1 + [H] | 97.0
- C-S: [CH3] + O=[S](=O)COc1cccc(F)c1 | 71.9
- C-O: [CH2]S(C)(=O)=O + [O]c1cccc(F)c1 | 66.2
- C-S: C[S](=O)=O + [CH2]Oc1cccc(F)c1 | 65.8